Relaxed molecules: computed positions (Å); atoms in the order of the SMILES, hydrogens last

atom	x (Å)	y (Å)	z (Å)
C1	-4.531	1.105	1.103
C2	-3.920	-0.060	0.913
C3	-2.912	-0.705	1.815
Cl4	-2.629	0.293	3.329
N5	-1.716	-0.971	1.106
C6	-0.747	-1.754	1.733
C7	0.568	-1.757	1.467
C8	1.265	-0.923	0.482
C9	0.713	-0.584	-0.752
C10	1.398	0.216	-1.668
C11	2.667	0.686	-1.355
O12	3.422	1.471	-2.167
C13	2.849	1.852	-3.402
C14	3.247	0.341	-0.132
C15	2.557	-0.452	0.764
H16	-4.341	1.708	1.976
H17	-5.240	1.470	0.374
H18	-4.124	-0.648	0.027
H19	-3.297	-1.642	2.213
H20	-1.348	-0.162	0.623
H21	-1.142	-2.412	2.496
H22	1.178	-2.415	2.071
H23	-0.255	-0.979	-1.033
H24	0.935	0.445	-2.616
H25	1.930	2.421	-3.251
H26	3.586	2.476	-3.896
H27	2.635	0.981	-4.025
H28	4.238	0.709	0.094
H29	3.017	-0.710	1.708

Bonds of each atom but hydrogen, with their lengths:
C1: C2 1.329, H16 1.078, H17 1.080
C2: C1 1.329, C3 1.499, H18 1.083
C3: C2 1.499, Cl4 1.835, N5 1.416, H19 1.088
Cl4: C3 1.835
N5: C3 1.416, C6 1.395, H20 1.012
C6: N5 1.395, C7 1.342, H21 1.082
C7: C6 1.342, C8 1.467, H22 1.082
C8: C7 1.467, C9 1.394, C15 1.404
C9: C8 1.394, C10 1.396, H23 1.083
C10: C9 1.396, C11 1.389, H24 1.080
C11: C10 1.389, O12 1.359, C14 1.397
O12: C11 1.359, C13 1.414
C13: O12 1.414, H25 1.091, H26 1.085, H27 1.092
C14: C11 1.397, C15 1.381, H28 1.081
C15: C8 1.404, C14 1.381, H29 1.081

Double bonds: C1=C2, C6=C7
Aromatic bonds: C8:C9, C8:C15, C9:C10, C10:C11, C11:C14, C14:C15

SMILES: C=C[C@H](Cl)N/C=C\c1ccc(OC)cc1


atom	x (Å)	y (Å)	z (Å)
C1	0.979	1.103	1.196
O2	0.595	-0.233	0.878
N3	-0.783	-0.245	0.586
C4	-1.102	-0.681	-0.708
O5	-2.209	-1.074	-0.976
N6	-0.071	-0.476	-1.605
Br7	-0.262	-1.272	-3.256
H8	0.442	1.455	2.074
H9	0.783	1.765	0.354
H10	2.044	1.058	1.402
H11	-1.269	-0.802	1.276
H12	0.854	-0.598	-1.220

Bonds of each atom but hydrogen, with their lengths:
C1: O2 1.426, H8 1.088, H9 1.089, H10 1.086
O2: C1 1.426, N3 1.409
N3: O2 1.409, C4 1.402, H11 1.011
C4: N3 1.402, O5 1.205, N6 1.382
O5: C4 1.205
N6: C4 1.382, Br7 1.843, H12 1.009
Br7: N6 1.843

Double bond: C4=O5

SMILES: CONC(=O)NBr


atom	x (Å)	y (Å)	z (Å)
O1	-1.528	-0.966	-3.921
C2	-1.232	-0.515	-2.836
C3	-1.805	0.736	-2.313
C4	-1.482	1.244	-1.116
C5	-0.525	0.630	-0.162
C6	0.828	0.972	-0.203
C7	1.726	0.420	0.701
C8	1.246	-0.470	1.648
N9	2.189	-1.055	2.611
O10	1.740	-1.834	3.437
O11	3.361	-0.723	2.525
C12	-0.090	-0.827	1.720
C13	-0.975	-0.268	0.808
H14	-0.509	-1.033	-2.186
H15	-2.513	1.239	-2.957
H16	-1.946	2.172	-0.801
H17	1.181	1.668	-0.951
H18	2.775	0.666	0.682
H19	-0.417	-1.526	2.473
H20	-2.022	-0.534	0.844

Bonds of each atom but hydrogen, with their lengths:
O1: C2 1.212
C2: O1 1.212, C3 1.472, H14 1.102
C3: C2 1.472, C4 1.340, H15 1.081
C4: C3 1.340, C5 1.484, H16 1.084
C5: C4 1.484, C6 1.396, C13 1.396
C6: C5 1.396, C7 1.389, H17 1.081
C7: C6 1.389, C8 1.385, H18 1.078
C8: C7 1.385, N9 1.469, C12 1.385
N9: C8 1.469, O10 1.221, O11 1.221
O10: N9 1.221
O11: N9 1.221
C12: C8 1.385, C13 1.388, H19 1.078
C13: C5 1.396, C12 1.388, H20 1.081

Double bonds: O1=C2, C3=C4, N9=O10
Aromatic bonds: C5:C6, C5:C13, C6:C7, C7:C8, C8:C12, C12:C13

SMILES: O=C/C=C\c1ccc([N+](=O)[O-])cc1


atom	x (Å)	y (Å)	z (Å)
C1	0.628	0.817	3.101
C2	1.017	0.338	1.920
C3	0.086	0.041	0.772
C4	-0.021	-1.469	0.729
O5	0.465	-2.178	-0.121
C6	0.574	0.668	-0.534
C7	-0.520	0.881	-1.577
C8	-1.167	-0.392	-2.100
O9	-0.247	-1.252	-2.737
H10	-0.411	1.040	3.303
H11	1.341	1.009	3.889
H12	2.066	0.123	1.741
H13	-0.906	0.419	1.040
H14	-0.544	-1.917	1.592
H15	1.372	0.050	-0.950
H16	1.018	1.635	-0.296
H17	-0.091	1.414	-2.426
H18	-1.302	1.521	-1.157
H19	-1.917	-0.131	-2.848
H20	-1.694	-0.917	-1.293
H21	0.252	-1.698	-2.044

Bonds of each atom but hydrogen, with their lengths:
C1: C2 1.332, H10 1.082, H11 1.080
C2: C1 1.332, C3 1.508, H12 1.086
C3: C2 1.508, C4 1.514, C6 1.529, H13 1.095
C4: C3 1.514, O5 1.209, H14 1.104
O5: C4 1.209
C6: C3 1.529, C7 1.526, H15 1.092, H16 1.090
C7: C6 1.526, C8 1.521, H17 1.090, H18 1.094
C8: C7 1.521, O9 1.411, H19 1.091, H20 1.098
O9: C8 1.411, H21 0.963

Double bonds: C1=C2, C4=O5

SMILES: C=C[C@H](C=O)CCCO